# Computed bonds broken and formed (isolated molecules, 298.15 K, bond dissociation enthalpies in kJ/mol, machine-learned potential, ±2 kJ/mol)

Oc1ncn[nH]1 + Br -> Oc1nc(Br)n[nH]1 + [H][H]
Broken: C-H in Oc1ncn[nH]1 496.5, Br-H in Br 364.7
Formed: C-Br in Oc1nc(Br)n[nH]1 354.7, H-H in [H][H] 435.4
ΔH = 861.2 - 790.1 = 71.1 kJ/mol

CC=Cc1ccccc1 + N -> CC=Cc1ccc(N)cc1 + [H][H]
Broken: C-H in CC=Cc1ccccc1 472.7, N-H in N 448.6
Formed: C-N in CC=Cc1ccc(N)cc1 436.2, H-H in [H][H] 435.4
ΔH = 921.3 - 871.6 = 49.7 kJ/mol

C#CCCC(Cl)CF + Br -> C#CBr + CCC(Cl)CF
Broken: C-C in C#CCCC(Cl)CF 523.6, Br-H in Br 364.7
Formed: C-Br in C#CBr 398.6, C-H in CCC(Cl)CF 427.1
ΔH = 888.3 - 825.7 = 62.6 kJ/mol